Computed isomers (gas phase, 298.15 K):

C5H12N2O2S (±0.2 kcal/mol):

| isomer | relative enthalpy (kcal/mol) |
| --- | --- |
| C[S@@](=O)[C@@H](CN)CC(N)=O | 0.0 |
| C[S@@](=O)[C@H](CN)CC(N)=O | 1.6 |

C10H8FNO2S (±0.7 kcal/mol):

| isomer | relative enthalpy (kcal/mol) |
| --- | --- |
| CS(=O)(=O)c1ccc2ccc(F)nc2c1 | 0.0 |
| CS(=O)(=O)c1ccc2ccc(F)cc2n1 | 6.3 |

C12H18Si (±0.6 kcal/mol):

| isomer | relative enthalpy (kcal/mol) |
| --- | --- |
| C#CC/C=C/C=C/C=C/[Si](C)(C)C | 64.4 |
| C[Si](C)(C)c1ccc(C2CC2)cc1 | 9.7 |
| C/C=C/c1cccc([Si](C)(C)C)c1 | 0.0 |
| C=C[C@@H](c1ccccc1)[Si](C)(C)C | 4.2 |
| c1ccc(CC[SiH2]C2CCC2)cc1 | 34.3 |
| C=C(C)c1cccc([Si](C)(C)C)c1 | 0.3 |

C4H8N2O2 (±0.18 kcal/mol):

| isomer | relative enthalpy (kcal/mol) |
| --- | --- |
| NCC/C=C/ON=O | 0.2 |
| NCC/C=C\ON=O | 0.0 |

C10H18 (±0.2 kcal/mol):

| isomer | relative enthalpy (kcal/mol) |
| --- | --- |
| C=C(C)[C@@H]1C[C@H]1C(C)(C)C | 0.0 |
| C=C(C)[C@@H]1C[C@@H]1C(C)(C)C | 3.5 |

C10H14N2O (±0.2 kcal/mol):

| isomer | relative enthalpy (kcal/mol) |
| --- | --- |
| CC/C(Cc1ccc(N)cc1)=N/O | 0.6 |
| CC/C(Cc1ccc(N)cc1)=N\O | 0.0 |